Electron affinities of radicals (calculated, gas phase, 298.15 K, ±2 kJ/mol)

radical,anion,electron affinity (kJ/mol)
C#C[C](C=C)S(C)=O,C#C[C-](C=C)S(C)=O,191
[CH2]C(=O)Nc1cc(SC)oc1C=O,[CH2-]C(=O)Nc1cc(SC)oc1C=O,220
[O]c1cc(-c2ccc(F)cc2)ccn1,[O-]c1cc(-c2ccc(F)cc2)ccn1,283
C=CC=CC=CC([NH])=O,C=CC=CC=CC([NH-])=O,291
CSc1cc([N]C(C)=O)c(C=O)o1,CSc1cc([N-]C(C)=O)c(C=O)o1,305
[C]#CCOC(=O)c1cccc(F)c1,[C-]#CCOC(=O)c1cccc(F)c1,334
[C]#CC(C=C)S(C)=O,[C-]#CC(C=C)S(C)=O,354